Heats of reaction, calculated (gas phase, 298.15 K, ±2 kJ/mol):

reaction: type | ΔH (kJ/mol)
- NC(=O)C(=O)CC=O + O → N + O=CCC(=O)C(=O)O: hydrolysis of the C(=O)-N bond | 24
- NC(=O)C(=O)CC=O + [H][H] → NC(=O)C(=O)CCO: hydrogenation of the C=O bond | -82
- NC(=O)C(=O)CC=O + NO → NC(=O)C(=O)CC=NO + O: oxime formation | -59
- NC(=O)C(=O)CC=O + ClCl → NC(=O)C(=O)C(Cl)C=O + Cl: chlorination of a saturated carbon | -102
- NC(=O)CC(N)=O + C → 2 CC(N)=O: exchange of groups with methane | 19
- NC(=O)CC(N)=O + ClCl → NC(=O)C(Cl)C(N)=O + Cl: chlorination of a saturated carbon | -104
- NC(=O)CC(N)=O + O → N + NC(=O)CC(=O)O: hydrolysis of the C(=O)-N bond | 10
- NC(=O)CC(N)=O + C → CCC(N)=O + NC=O: exchange of groups with methane | 43
- NCC(=O)CC(N)=O + C → CCC(=O)CN + NC=O: exchange of groups with methane | 37
- NCC(=O)CC(N)=O + ClCl → NC(=O)CC(=O)C(N)Cl + Cl: chlorination of a saturated carbon | -130
- NCC(=O)CC(N)=O + C#N → N#CC(O)(CN)CC(N)=O: addition of hydrogen cyanide to the carbonyl group | -58
- NCC(=O)CC(N)=O + O → N + NCC(=O)CC(=O)O: hydrolysis of the C(=O)-N bond | 15
- O=C(CF)CC(=O)CF + C#N → N#CC(O)(CF)CC(=O)CF: addition of hydrogen cyanide to the carbonyl group | -53
- O=C(CF)CC(=O)CF + CO → COC(O)(CF)CC(=O)CF: addition of methanol to the carbonyl group | -53
- O=C(CF)CC(=O)CF + CN → CN=C(CF)CC(=O)CF + O: imine formation with methylamine | -8
- O=C(CF)CC(=O)CF + O → O=C(CF)CC(O)(O)CF: hydration of the carbonyl group | -38
- O=C(CO)CC(=O)CF + ClCl → O=C(CF)CC(=O)C(O)Cl + Cl: chlorination of a saturated carbon | -129
- O=C(CO)CC(=O)CF + C → CCO + O=CCC(=O)CF: exchange of groups with methane | 46
- O=C(CO)CC(=O)CF + C#N → N#CC(O)(CO)CC(=O)CF: addition of hydrogen cyanide to the carbonyl group | -50
- O=C(CO)CC(=O)CF + O → O=C(CF)CC(O)(O)CO: hydration of the carbonyl group | -36
- O=C(O)CC(=O)C1CC1 + [H][H] → CC(C)C(=O)CC(=O)O: opening of the three-membered ring with hydrogen | -143
- O=C(O)CC(=O)C1CC1 + ClCl → O=C(O)C(Cl)C(=O)C1CC1 + Cl: chlorination of a saturated carbon | -91
- O=C(O)CC(=O)C1CC1 + ClCl → O=C(O)CC(=O)C1(Cl)CC1 + Cl: chlorination of a saturated carbon | -111
- O=C(O)CC(=O)C1CC1 + [H][H] → CCCC(=O)CC(=O)O: opening of the three-membered ring with hydrogen | -140
- O=C(O)CC(=O)Cl + ClCl → O=C(O)C(Cl)C(=O)Cl + Cl: chlorination of a saturated carbon | -87
- O=C(O)CC(=O)Cl + C → CC(=O)Cl + CC(=O)O: exchange of groups with methane | -12
- O=C(O)CC(=O)Cl → CC(=O)Cl + O=C=O: loss of carbon dioxide | -50
- O=C(O)CC(=O)Cl + CO → COC(=O)CC(=O)Cl + O: esterification with methanol | -24
- O=C(O)CC(=O)O + CO → COC(=O)CC(=O)O + O: esterification with methanol | -23
- O=C(O)CC(=O)O → CC(=O)O + O=C=O: loss of carbon dioxide | -45
- O=C(O)CC(=O)O + C → CCC(=O)O + O=CO: exchange of groups with methane | 24
- O=C(O)CC(=O)O + C → 2 CC(=O)O: exchange of groups with methane | -7
- O=C(S)CC(=O)C1CO1 + C#N → N#CC(O)(CC(=O)S)C1CO1: addition of hydrogen cyanide to the carbonyl group | -52
- O=C(S)CC(=O)C1CO1 + NO → O=C(S)CC(=NO)C1CO1 + O: oxime formation | -51
- O=C(S)CC(=O)C1CO1 + C → CC1CO1 + O=CCC(=O)S: exchange of groups with methane | 33
- O=C(S)CC(=O)C1CO1 + ClCl → O=C(S)CC(=O)C1OC1Cl + Cl: chlorination of a saturated carbon | -122
- O=CCC(=O)C1CC1 + OO → O=C(O)CC(=O)C1CC1 + O: oxidation of the C(=O)-H group with hydrogen peroxide | -373
- O=CCC(=O)C1CC1 + [H][H] → O=C(CCO)C1CC1: hydrogenation of the C=O bond | -89
- O=CCC(=O)C1CC1 + CN → CN=C(CC=O)C1CC1 + O: imine formation with methylamine | 3
- O=CCC(=O)C1CC1 + C#N → N#CC(O)(CC=O)C1CC1: addition of hydrogen cyanide to the carbonyl group | -43
- O=CCC(=O)CCl + NO → O=CCC(CCl)=NO + O: oxime formation | -54
- O=CCC(=O)CCl + O → O=CCC(=O)CO + Cl: exchange of chlorine for hydroxyl | 11
- O=CCC(=O)CCl + O → O=CCC(O)(O)CCl: hydration of the carbonyl group | -39
- O=CCC(=O)CCl + C#N → N#CC(O)(CCl)CC=O: addition of hydrogen cyanide to the carbonyl group | -54
- C#CC(C=O)=CC=C + Cl → C#CC(Cl)(C=O)CC=C: addition of hydrogen chloride to the C=C bond | -3
- C#CC(C=O)=CC=C + O → C#CC(=CC=C)C(O)O: hydration of the carbonyl group | -17
- C#CC(C=O)=CC=C + Br → C#CC(C=O)C(Br)C=C: addition of hydrogen bromide to the C=C bond | -18
- C#CC(C=O)=CC=C + BrBr → C#CC(Br)(C=O)C(Br)C=C: addition of bromine to the C=C bond | -54